Enthalpies of isomers (calculated, gas phase, 298.15 K)

**C20H23NS (±0.9 kcal/mol)**

| isomer | ΔH relative to the lowest isomer listed (kcal/mol) |
| --- | --- |
| C=C(/C=C/c1cccnc1C(C)(C)C)c1cccc(SC)c1 | 0.0 |
| C(=N/c1cccc2ccccc12)/[C@H]1CCSCC[C@@H]2CC[C@@H]21 | 1.8 |

**C5H7F3O3 (±0.2 kcal/mol)**

| isomer | ΔH relative to the lowest isomer listed (kcal/mol) |
| --- | --- |
| OC/C=C/[C@H](O)OC(F)(F)F | 0.2 |
| OC/C=C\[C@H](O)OC(F)(F)F | 0.0 |

**C8H11N11O (±0.3 kcal/mol)**

| isomer | ΔH relative to the lowest isomer listed (kcal/mol) |
| --- | --- |
| COc1cc(NN)n(C#N)c1/N=C(/NN)c1nn[nH]n1 | 0.0 |
| COc1cc(NN)n(C#N)c1/N=C(\NN)c1nn[nH]n1 | 2.3 |

**C7H14N2O2S (±0.2 kcal/mol)**

| isomer | ΔH relative to the lowest isomer listed (kcal/mol) |
| --- | --- |
| NS(=O)(=O)[C@H]1CN[C@@H]2CCC[C@@H]21 | 0.0 |
| NS(=O)(=O)[C@H]1CN[C@H]2CCC[C@@H]12 | 2.6 |
| NS(=O)(=O)[C@H]1CN[C@@H]2CCC[C@H]21 | 11.6 |
| NS(=O)(=O)[C@H]1CN[C@H]2CCC[C@H]12 | 10.5 |

**C16H30N3O2PS (±0.3 kcal/mol)**

| isomer | ΔH relative to the lowest isomer listed (kcal/mol) |
| --- | --- |
| CP(C)[C@]1(NC(=O)[C@]23CCC[C@@H]2NCS3)CCC[C@@H](O)CNC1 | 9.4 |
| CP(C)[C@]1(NC(=O)[C@@]23CCC[C@H]2NCS3)CCC[C@H](O)CNC1 | 7.9 |
| CP(C)[C@]1(NC(=O)[C@]23CCC[C@@H]2NCS3)CCC[C@H](O)CNC1 | 11.3 |
| CP(C)[C@]1(NC(=O)[C@]23CCC[C@H]2NCS3)CCC[C@@H](O)CNC1 | 0.0 |

**C8H6N8O2 (±0.3 kcal/mol)**

| isomer | ΔH relative to the lowest isomer listed (kcal/mol) |
| --- | --- |
| ON/C(=N/c1cccc2nnoc12)n1ncnn1 | 0.0 |
| ON/C(=N\c1cccc2nnoc12)n1ncnn1 | 1.2 |